**Enthalpies of homolysis, calculated (gas phase, 298.15 K, ±0.6 kcal/mol)**

CCCOc1cccc(C2CC2)c1

| bond | radicals formed | enthalpy of homolysis (kcal/mol) |
| --- | --- | --- |
| C-O | [CH2]CC + [O]c1cccc(C2CC2)c1 | 67.1 |
| C-C | ethyl radical, [CH2]C + [CH2]Oc1cccc(C2CC2)c1 | 87.5 |
| C-C | methyl radical, [CH3] + [CH2]COc1cccc(C2CC2)c1 | 90.6 |
| C-H | CC[CH]Oc1cccc(C2CC2)c1 + hydrogen atom, [H] | 96.2 |
| C-H | CCCOc1cccc([C]2CC2)c1 + hydrogen atom, [H] | 97.4 |
| C-H | C[CH]COc1cccc(C2CC2)c1 + hydrogen atom, [H] | 99.9 |
| C-H | [CH2]CCOc1cccc(C2CC2)c1 + hydrogen atom, [H] | 101.5 |
| C-O | CCC[O] + [c]1cccc(C2CC2)c1 | 101.7 |
| C-H | CCCOc1cccc(C2[CH]C2)c1 + hydrogen atom, [H] | 108.2 |
| C-C | CCCOc1c[c]ccc1 + [CH]1CC1 | 112.1 |
| C-H | CCCOc1c[c]cc(C2CC2)c1 + hydrogen atom, [H] | 112.2 |
| C-H | CCCOc1[c]c(C2CC2)ccc1 + hydrogen atom, [H] | 112.7 |
| C-H | CCCOc1[c]ccc(C2CC2)c1 + hydrogen atom, [H] | 113.0 |
| C-H | CCCOc1cc[c]c(C2CC2)c1 + hydrogen atom, [H] | 113.1 |

CCCOc1cccc(F)c1

| bond | radicals formed | enthalpy of homolysis (kcal/mol) |
| --- | --- | --- |
| C-O | [CH2]CC + [O]c1cccc(F)c1 | 68.6 |
| C-C | ethyl radical, [CH2]C + [CH2]Oc1cccc(F)c1 | 88.2 |
| C-C | methyl radical, [CH3] + [CH2]COc1cccc(F)c1 | 90.9 |
| C-H | CC[CH]Oc1cccc(F)c1 + hydrogen atom, [H] | 96.8 |
| C-H | C[CH]COc1cccc(F)c1 + hydrogen atom, [H] | 100.1 |
| C-H | [CH2]CCOc1cccc(F)c1 + hydrogen atom, [H] | 101.7 |
| C-O | CCC[O] + Fc1c[c]ccc1 | 102.4 |
| C-H | CCCOc1c[c]cc(F)c1 + hydrogen atom, [H] | 112.9 |
| C-H | CCCOc1[c]ccc(F)c1 + hydrogen atom, [H] | 113.7 |
| C-H | CCCOc1[c]c(F)ccc1 + hydrogen atom, [H] | 115.4 |
| C-H | CCCOc1cc[c]c(F)c1 + hydrogen atom, [H] | 116.2 |
| C-F | CCCOc1c[c]ccc1 + fluorine atom, [F] | 126.5 |

CCCOc1cccc(N(C)C)c1

| bond | radicals formed | enthalpy of homolysis (kcal/mol) |
| --- | --- | --- |
| C-O | [CH2]CC + CN(C)c1cccc([O])c1 | 66.8 |
| C-N | CCCOc1cccc([N]C)c1 + methyl radical, [CH3] | 69.4 |
| C-C | ethyl radical, [CH2]C + [CH2]Oc1cccc(N(C)C)c1 | 87.5 |
| C-H | [CH2]N(C)c1cccc(OCCC)c1 + hydrogen atom, [H] | 90.1 |
| C-C | methyl radical, [CH3] + [CH2]COc1cccc(N(C)C)c1 | 90.7 |
| C-N | CCCOc1c[c]ccc1 + C[N]C | 94.3 |
| C-H | CC[CH]Oc1cccc(N(C)C)c1 + hydrogen atom, [H] | 96.3 |
| C-H | C[CH]COc1cccc(N(C)C)c1 + hydrogen atom, [H] | 100.0 |
| C-H | [CH2]CCOc1cccc(N(C)C)c1 + hydrogen atom, [H] | 101.6 |
| C-O | CCC[O] + CN(C)c1c[c]ccc1 | 101.8 |
| C-H | CCCOc1[c]c(N(C)C)ccc1 + hydrogen atom, [H] | 111.4 |
| C-H | CCCOc1c[c]cc(N(C)C)c1 + hydrogen atom, [H] | 112.0 |
| C-H | CCCOc1cc[c]c(N(C)C)c1 + hydrogen atom, [H] | 112.1 |
| C-H | CCCOc1[c]ccc(N(C)C)c1 + hydrogen atom, [H] | 113.7 |